**Conformers (calculated, isolated molecules, atoms numbered as in the SMILES, hydrogens last, from a machine-learned potential, ±0.4 kJ/mol)**

c1cncc(OC[C@@H]2CC[C@@H]3CCNC[C@@]34CCCC[C@@H]24)c1

conformer: shape, energy above the lowest (kJ/mol)
1: C4-C5-O6-C7 -176°; C5-O6-C7-C8 175°; O6-C7-C8-C9 -76°; C7 on C8 axial; C12 on C11 equatorial; C15 on C16 axial; C17 on C16 equatorial; C20 on C21 axial; C10 on C11 axial; C17 on C16 axial; C21 on C16 equatorial; C15 on C16 equatorial; C11 on C16 axial; C8 on C21 equatorial, 0.00
2: C4-C5-O6-C7 179°; C5-O6-C7-C8 180°; O6-C7-C8-C9 172°; C7 on C8 axial; C12 on C11 equatorial; C15 on C16 axial; C17 on C16 equatorial; C20 on C21 axial; C10 on C11 axial; C17 on C16 axial; C21 on C16 equatorial; C15 on C16 equatorial; C11 on C16 axial; C8 on C21 equatorial, 1.80
3: C4-C5-O6-C7 -3°; C5-O6-C7-C8 -76°; O6-C7-C8-C9 -79°; C7 on C8 axial; C12 on C11 equatorial; C15 on C16 axial; C17 on C16 equatorial; C20 on C21 axial; C10 on C11 axial; C17 on C16 axial; C21 on C16 equatorial; C15 on C16 equatorial; C11 on C16 axial; C8 on C21 equatorial, 2.23
4: C4-C5-O6-C7 175°; C5-O6-C7-C8 -175°; O6-C7-C8-C9 -160°, 3.97
5: C4-C5-O6-C7 -178°; C5-O6-C7-C8 177°; O6-C7-C8-C9 -54°, 5.04

c1cncc(OC[C@@H]2CC[C@@H]3CCNC[C@@]34CCCC[C@H]24)c1

1: C4-C5-O6-C7 0°; C5-O6-C7-C8 179°; O6-C7-C8-C9 -57°, 0.00
2: C4-C5-O6-C7 3°; C5-O6-C7-C8 180°; O6-C7-C8-C9 65°, 0.84
3: C4-C5-O6-C7 3°; C5-O6-C7-C8 177°; O6-C7-C8-C9 65°, 2.07
4: C4-C5-O6-C7 179°; C5-O6-C7-C8 -179°; O6-C7-C8-C9 -153°, 2.24
5: C4-C5-O6-C7 -2°; C5-O6-C7-C8 -178°; O6-C7-C8-C9 -59°, 2.95

c1cncc(OC[C@@H]2CC[C@@H]3CCNC[C@]34CCCC[C@H]24)c1

1: C4-C5-O6-C7 0°; C5-O6-C7-C8 179°; O6-C7-C8-C9 -59°; C7 on C8 axial; C12 on C11 equatorial; C15 on C16 equatorial; C17 on C16 axial; C20 on C21 equatorial; C10 on C11 equatorial; C17 on C16 axial; C21 on C16 equatorial; C15 on C16 axial; C11 on C16 equatorial; C8 on C21 axial, 0.00
2: C4-C5-O6-C7 -1°; C5-O6-C7-C8 -180°; O6-C7-C8-C9 -179°, 10.89
3: C4-C5-O6-C7 13°; C5-O6-C7-C8 71°; O6-C7-C8-C9 175°, 14.38
4: C4-C5-O6-C7 -175°; C5-O6-C7-C8 173°; O6-C7-C8-C9 47°, 15.09
5: C4-C5-O6-C7 174°; C5-O6-C7-C8 -76°; O6-C7-C8-C9 -66°, 15.90

c1cncc(OCCCCc2ccnnc2)c1

1: C4-C5-O6-C7 -171°; C5-O6-C7-C8 163°; O6-C7-C8-C9 -57°; C7-C8-C9-C10 -65°; C8-C9-C10-C11 75°, 0.00
2: C4-C5-O6-C7 -173°; C5-O6-C7-C8 74°; O6-C7-C8-C9 58°; C7-C8-C9-C10 -83°; C8-C9-C10-C11 -59°, 3.78
3: C4-C5-O6-C7 179°; C5-O6-C7-C8 -179°; O6-C7-C8-C9 63°; C7-C8-C9-C10 -178°; C8-C9-C10-C11 -64°, 4.54
4: C4-C5-O6-C7 -180°; C5-O6-C7-C8 -180°; O6-C7-C8-C9 70°; C7-C8-C9-C10 -74°; C8-C9-C10-C11 -62°, 5.15
5: C4-C5-O6-C7 179°; C5-O6-C7-C8 -179°; O6-C7-C8-C9 65°; C7-C8-C9-C10 -179°; C8-C9-C10-C11 180°, 5.37

c1cncc(OCc2c[nH]nn2)c1

1: C4-C5-O6-C7 179°; C5-O6-C7-C8 -71°; O6-C7-C8-C9 -55°, 0.00
2: C4-C5-O6-C7 180°; C5-O6-C7-C8 71°; O6-C7-C8-C9 46°, 0.04
3: C4-C5-O6-C7 -180°; C5-O6-C7-C8 180°; O6-C7-C8-C9 0°, 2.66
4: C4-C5-O6-C7 -3°; C5-O6-C7-C8 73°; O6-C7-C8-C9 34°, 3.32
5: C4-C5-O6-C7 0°; C5-O6-C7-C8 180°; O6-C7-C8-C9 0°, 3.74

c1cncc(OCc2ccc[nH]2)c1

1: C4-C5-O6-C7 177°; C5-O6-C7-C8 73°; O6-C7-C8-C9 -145°, 0.00
2: C4-C5-O6-C7 1°; C5-O6-C7-C8 -74°; O6-C7-C8-C9 143°, 2.06
3: C4-C5-O6-C7 -178°; C5-O6-C7-C8 178°; O6-C7-C8-C9 127°, 3.00
4: C4-C5-O6-C7 3°; C5-O6-C7-C8 177°; O6-C7-C8-C9 127°, 3.12
5: C4-C5-O6-C7 -1°; C5-O6-C7-C8 -180°; O6-C7-C8-C9 -179°, 7.08